## Enthalpies of isomers of C8H8F3NO2 (calculated, gas phase, 298.15 K, from a machine-learned potential, ±0.01 eV)

{"isomer": "C=C[C@H](C#N)OC/C=C\\OC(F)(F)F", "enthalpy_above_the_lowest_of_these_ev": 0.021}
{"isomer": "C=C[C@H](C#N)OC/C=C/OC(F)(F)F", "enthalpy_above_the_lowest_of_these_ev": 0.000}